**Calculated conformers (isolated molecules, atoms numbered as in the SMILES, hydrogens last, ±0.1 kcal/mol)**

**CC(=O)OCN(C)/C=C/CCl**

| conformer | shape | ΔE (kcal/mol) |
| --- | --- | --- |
| 1 | C1-C2-O4-C5 -175°; C2-O4-C5-N6 94°; O4-C5-N6-C7 67°; C5-N6-C8-C9 155°; C8-C9-C10-Cl11 115° | 0.00 |
| 2 | C1-C2-O4-C5 179°; C2-O4-C5-N6 -91°; O4-C5-N6-C7 82°; C5-N6-C8-C9 158°; C8-C9-C10-Cl11 -108° | 0.20 |
| 3 | C1-C2-O4-C5 -180°; C2-O4-C5-N6 180°; O4-C5-N6-C7 -70°; C5-N6-C8-C9 -155°; C8-C9-C10-Cl11 109° | 0.93 |
| 4 | C1-C2-O4-C5 180°; C2-O4-C5-N6 -179°; O4-C5-N6-C7 -69°; C5-N6-C8-C9 -155°; C8-C9-C10-Cl11 -113° | 1.00 |
| 5 | C1-C2-O4-C5 -178°; C2-O4-C5-N6 146°; O4-C5-N6-C7 68°; C5-N6-C8-C9 154°; C8-C9-C10-Cl11 112° | 1.32 |

**CC(=O)OCN(C)/C=C\[SiH3]**

| conformer | shape | ΔE (kcal/mol) |
| --- | --- | --- |
| 1 | C1-C2-O4-C5 179°; C2-O4-C5-N6 -90°; O4-C5-N6-C7 83°; C5-N6-C8-C9 164° | 0.00 |
| 2 | C1-C2-O4-C5 180°; C2-O4-C5-N6 179°; O4-C5-N6-C7 -71°; C5-N6-C8-C9 -161° | 0.69 |
| 3 | C1-C2-O4-C5 178°; C2-O4-C5-N6 -82°; O4-C5-N6-C7 93°; C5-N6-C8-C9 4° | 0.72 |

**CC(=O)OCN(C)/C=C/c1ccc(N)cc1**

| conformer | shape | ΔE (kcal/mol) |
| --- | --- | --- |
| 1 | C1-C2-O4-C5 175°; C2-O4-C5-N6 -93°; O4-C5-N6-C7 -66°; C5-N6-C8-C9 -151°; C8-C9-C10-C11 159° | 0.00 |
| 2 | C1-C2-O4-C5 178°; C2-O4-C5-N6 -92°; O4-C5-N6-C7 79°; C5-N6-C8-C9 155°; C8-C9-C10-C11 -17° | 0.31 |
| 3 | C1-C2-O4-C5 177°; C2-O4-C5-N6 -90°; O4-C5-N6-C7 81°; C5-N6-C8-C9 156°; C8-C9-C10-C11 16° | 0.52 |
| 4 | C1-C2-O4-C5 180°; C2-O4-C5-N6 -178°; O4-C5-N6-C7 -69°; C5-N6-C8-C9 -151°; C8-C9-C10-C11 23° | 0.99 |
| 5 | C1-C2-O4-C5 175°; C2-O4-C5-N6 -124°; O4-C5-N6-C7 -69°; C5-N6-C8-C9 9°; C8-C9-C10-C11 -173° | 2.05 |

**CC(=O)OCN(C)/C=C\c1ccc(N)cc1**

| conformer | shape | ΔE (kcal/mol) |
| --- | --- | --- |
| 1 | C1-C2-O4-C5 180°; C2-O4-C5-N6 -101°; O4-C5-N6-C7 -60°; C5-N6-C8-C9 170°; C8-C9-C10-C11 155° | 0.00 |
| 2 | C1-C2-O4-C5 180°; C2-O4-C5-N6 -100°; O4-C5-N6-C7 67°; C5-N6-C8-C9 -61°; C8-C9-C10-C11 -24° | 0.05 |
| 3 | C1-C2-O4-C5 -178°; C2-O4-C5-N6 82°; O4-C5-N6-C7 -96°; C5-N6-C8-C9 -153°; C8-C9-C10-C11 44° | 0.15 |
| 4 | C1-C2-O4-C5 -176°; C2-O4-C5-N6 93°; O4-C5-N6-C7 74°; C5-N6-C8-C9 150°; C8-C9-C10-C11 131° | 0.40 |
| 5 | C1-C2-O4-C5 -178°; C2-O4-C5-N6 168°; O4-C5-N6-C7 71°; C5-N6-C8-C9 -9°; C8-C9-C10-C11 -83° | 0.70 |

**CC(=O)OCN(C)/C=C\c1ccco1**

| conformer | shape | ΔE (kcal/mol) |
| --- | --- | --- |
| 1 | C1-C2-O4-C5 177°; C2-O4-C5-N6 -86°; O4-C5-N6-C7 91°; C5-N6-C8-C9 157°; C8-C9-C10-C11 144° | 0.00 |
| 2 | C1-C2-O4-C5 -177°; C2-O4-C5-N6 94°; O4-C5-N6-C7 64°; C5-N6-C8-C9 176°; C8-C9-C10-C11 44° | 0.11 |
| 3 | C1-C2-O4-C5 179°; C2-O4-C5-N6 178°; O4-C5-N6-C7 -66°; C5-N6-C8-C9 162°; C8-C9-C10-C11 -13° | 0.18 |
| 4 | C1-C2-O4-C5 178°; C2-O4-C5-N6 -178°; O4-C5-N6-C7 66°; C5-N6-C8-C9 -163°; C8-C9-C10-C11 14° | 0.21 |
| 5 | C1-C2-O4-C5 179°; C2-O4-C5-N6 -180°; O4-C5-N6-C7 -64°; C5-N6-C8-C9 68°; C8-C9-C10-C11 10° | 0.25 |

**CC(C)/C=C/N(C)CBr**

| conformer | shape | ΔE (kcal/mol) |
| --- | --- | --- |
| 1 | C1-C2-C4-C5 124°; C4-C5-N6-C7 8°; C5-N6-C8-Br9 -75° | 0.00 |
| 2 | C1-C2-C4-C5 -2°; C4-C5-N6-C7 -8°; C5-N6-C8-Br9 75° | 0.35 |
| 3 | C1-C2-C4-C5 116°; C4-C5-N6-C7 -145°; C5-N6-C8-Br9 -75° | 0.57 |
| 4 | C1-C2-C4-C5 125°; C4-C5-N6-C7 145°; C5-N6-C8-Br9 74° | 0.99 |